Tautomeric equilibria (calculated, gas phase, 298.15 K, ±0.014 eV)

| tautomer A | tautomer B | ΔH (A to B) (eV) | ΔG (A to B) (eV) | B at equilibrium (%) |
| --- | --- | --- | --- | --- |
| C=C(O)OCON=O | CC(=O)OCON=O | -1.103 | -1.135 | >99 |
| COC(O)=CON=O | COC(=O)CON=O | -1.134 | -1.140 | >99 |
| O=NOC=CO | O=CCON=O | -0.222 | -0.240 | >99 |
| C=C(O)COO | CC(=O)COO | -0.538 | -0.549 | >99 |
| CC(O)=COO | CC(=O)COO | -0.371 | -0.359 | >99 |
| CC(O)=NCOO | CC(=O)NCOO | -0.588 | -0.563 | >99 |
| C=C(O)NCOO | CC(=O)NCOO | -1.042 | -1.034 | >99 |
| C=C(O)OCOO | CC(=O)OCOO | -1.126 | -1.121 | >99 |
| NC(O)=COO | NC(=O)COO | -0.967 | -0.939 | >99 |
| N=C(O)COO | NC(=O)COO | -0.545 | -0.558 | >99 |
| OOCC=C(O)O | O=C(O)CCOO | -0.927 | -0.932 | >99 |
| OOC=C(O)O | O=C(O)COO | -1.012 | -0.965 | >99 |
| OC=COO | O=CCOO | -0.347 | -0.317 | >99 |
| COOC=C(O)O | COOCC(=O)O | -0.940 | -0.905 | >99 |
| COOC=C(O)OC | COOCC(=O)OC | -1.144 | -1.118 | >99 |